Relaxed molecules, computed positions (Å). Atoms in no particular order

Positions:
H1 -0.737 1.887 -1.304
C2 0.316 2.267 0.218
O3 -0.039 -1.322 0.071
O4 0.881 2.968 0.996
N5 0.345 0.849 0.389
H6 -0.282 -2.363 -1.710
O7 -0.914 0.169 -1.378
N8 1.094 0.410 1.560
C9 -0.263 -0.110 -0.393
H10 -1.731 -2.259 -0.685
O11 2.267 0.217 1.377
O12 0.447 0.293 2.569
C13 -0.652 -2.380 -0.691
O14 -0.368 2.665 -0.834
H15 -0.361 -3.291 -0.186

Bonds of each atom but hydrogen, with their lengths:
C2: O4 1.190, N5 1.429, O14 1.316
O3: C9 1.317, C13 1.441
O4: C2 1.190
N5: C2 1.429, N8 1.458, C9 1.379
O7: C9 1.213
N8: N5 1.458, O11 1.203, O12 1.204
C9: O3 1.317, N5 1.379, O7 1.213
O11: N8 1.203
O12: N8 1.204
C13: O3 1.441, H6 1.084, H10 1.086, H15 1.081
O14: H1 0.981, C2 1.316

Double bonds: C2=O4, O7=C9, N8=O11

SMILES: COC(=O)N(C(=O)O)[N+](=O)[O-]

Atoms in the order of the SMILES: C13, O3, C9, O7, N5, C2, O4, O14, N8, O11, O12

Positions:
C1 1.493 0.431 1.139
C2 0.056 0.282 0.885
H3 -0.318 2.484 -0.693
H4 1.510 -0.794 -1.257
C5 -1.858 -1.207 1.388
H6 -0.227 -0.937 2.658
H7 1.250 1.801 -1.136
H8 0.202 -0.759 -2.437
H9 -0.444 1.135 1.348
H10 -1.325 0.212 -0.718
C11 -0.425 -1.000 1.589
C12 0.426 -0.833 -1.374
C13 -0.241 0.315 -0.627
H14 0.077 -1.808 -1.035
N15 2.631 0.520 1.325
C16 0.171 1.659 -1.211
H17 0.112 -1.867 1.208
H18 -0.103 1.712 -2.264
N19 -2.991 -1.345 1.211

Bonds of each atom but hydrogen, with their lengths:
C1: C2 1.467, N15 1.157
C2: C1 1.467, H9 1.092, C11 1.540, C13 1.541
C5: C11 1.462, N19 1.155
C11: C2 1.540, C5 1.462, H6 1.089, H17 1.089
C12: H4 1.091, H8 1.089, C13 1.523, H14 1.090
C13: C2 1.541, H10 1.093, C12 1.523, C16 1.522
N15: C1 1.157
C16: H3 1.090, H7 1.091, C13 1.522, H18 1.089
N19: C5 1.155

Triple bonds: C1#N15, C5#N19

SMILES: CC(C)[C@H](C#N)CC#N

Atoms in the order of the SMILES: C16, C13, C12, C2, C1, N15, C11, C5, N19